Effects of one substituent, computed (isolated molecules, 298.15 K, from a machine-learned potential, ±2 kJ/mol)

Bond dissociation enthalpy

substituent: molecule | product | bond dissociation enthalpy (kJ/mol)
- trimethylsilyl: C[Si](C)(C)c1cccc(F)c1 | C[Si](C)(C)c1[c]ccc(F)c1 + [H] | 467.5
- tert-butyl: CC(C)(C)c1cccc(F)c1 | CC(C)(C)c1[c]ccc(F)c1 + [H] | 470.1
- acetyl: CC(=O)c1cccc(F)c1 | CC(=O)c1[c]ccc(F)c1 + [H] | 472.4
- methylthio: CSc1cccc(F)c1 | CSc1[c]ccc(F)c1 + [H] | 474.1
- phenyl: Fc1cccc(-c2ccccc2)c1 | Fc1cc[c]c(-c2ccccc2)c1 + [H] | 474.9
- aminomethyl: NCc1cccc(F)c1 | NCc1[c]ccc(F)c1 + [H] | 474.9
- benzyl: Fc1cccc(Cc2ccccc2)c1 | Fc1cc[c]c(Cc2ccccc2)c1 + [H] | 474.9
- ethyl: CCc1cccc(F)c1 | CCc1[c]ccc(F)c1 + [H] | 475.0
- H: fluorobenzene (Fc1ccccc1) | Fc1cc[c]cc1 + [H] | 475.6
- 2-furyl: Fc1cccc(-c2ccco2)c1 | Fc1cc[c]c(-c2ccco2)c1 + [H] | 476.1
- mercapto: Fc1cccc(S)c1 | Fc1cc[c]c(S)c1 + [H] | 476.2
- formyl: O=Cc1cccc(F)c1 | O=Cc1[c]ccc(F)c1 + [H] | 478.6
- methoxycarbonyl: COC(=O)c1cccc(F)c1 | COC(=O)c1[c]ccc(F)c1 + [H] | 479.9
- trifluoromethyl: Fc1cccc(C(F)(F)F)c1 | Fc1cc[c]c(C(F)(F)F)c1 + [H] | 481.6

- vinyl: C=CCC(C)OC | C=C[CH]C(C)OC + [H] | 359.0
- phenyl: COC(C)Cc1ccccc1 | COC(C)[CH]c1ccccc1 + [H] | 370.8
- ethynyl: C#CCC(C)OC | C#C[CH]C(C)OC + [H] | 373.4
- formyl: COC(C)CC=O | COC(C)[CH]C=O + [H] | 382.5
- dimethylamino: COC(C)CN(C)C | COC(C)[CH]N(C)C + [H] | 384.6
- methylthio: COC(C)CSC | COC(C)[CH]SC + [H] | 384.7
- amino: COC(C)CN | COC(C)[CH]N + [H] | 385.4
- acetyl: COC(C)CC(C)=O | COC(C)[CH]C(C)=O + [H] | 387.4
- mercapto: COC(C)CS | COC(C)[CH]S + [H] | 388.4
- acetamido: COC(C)CNC(C)=O | COC(C)[CH]NC(C)=O + [H] | 391.6
- cyano: COC(C)CC#N | COC(C)[CH]C#N + [H] | 392.1
- methoxy: COCC(C)OC | CO[CH]C(C)OC + [H] | 395.0
- methoxycarbonyl: COC(=O)CC(C)OC | COC(=O)[CH]C(C)OC + [H] | 398.2
- hydroxy: COC(C)CO | COC(C)[CH]O + [H] | 398.4
- carbamoyl: COC(C)CC(N)=O | COC(C)[CH]C(N)=O + [H] | 400.7
- carboxy: COC(C)CC(=O)O | COC(C)[CH]C(=O)O + [H] | 400.9
- cyclopropyl: COC(C)CC1CC1 | COC(C)[CH]C1CC1 + [H] | 405.4
- chloro: COC(C)CCl | COC(C)[CH]Cl + [H] | 408.2
- nitro: COC(C)C[N+](=O)[O-] | COC(C)[CH][N+](=O)[O-] + [H] | 410.0
- tert-butyl: COC(C)CC(C)(C)C | COC(C)[CH]C(C)(C)C + [H] | 411.5
- bromo: COC(C)CBr | COC(C)[CH]Br + [H] | 413.0
- methyl: CCC(C)OC | C[CH]C(C)OC + [H] | 414.2
- ethyl: CCCC(C)OC | CC[CH]C(C)OC + [H] | 415.1
- acetoxy: COC(C)COC(C)=O | COC(C)[CH]OC(C)=O + [H] | 416.5
- aminomethyl: COC(C)CCN | COC(C)[CH]CN + [H] | 416.8
- isopropyl: COC(C)CC(C)C | COC(C)[CH]C(C)C + [H] | 418.8
- fluoro: COC(C)CF | COC(C)[CH]F + [H] | 418.9
- benzyl: COC(C)CCc1ccccc1 | COC(C)[CH]Cc1ccccc1 + [H] | 421.1
- hydroxymethyl: COC(C)CCO | COC(C)[CH]CO + [H] | 422.2
- trifluoromethyl: COC(C)CC(F)(F)F | COC(C)[CH]C(F)(F)F + [H] | 425.4
- methylsulfonyl: COC(C)CS(C)(=O)=O | COC(C)[CH]S(C)(=O)=O + [H] | 428.2
- H: COC(C)C | [CH2]C(C)OC + [H] | 430.0

Deprotonation enthalpy

substituent: molecule | product | deprotonation enthalpy (kJ/mol)
- methylsulfonyl: CS(=O)(=O)C1CC(=O)N(C=O)C1 | CS(=O)(=O)C1[CH-]C(=O)N(C=O)C1 | 1409.8
- nitro: O=CN1CC([N+](=O)[O-])CC1=O | O=CN1CC([N+](=O)[O-])[CH-]C1=O | 1412.1
- carboxy: O=CN1CC(C(=O)O)CC1=O | O=CN1CC(C(=O)O)[CH-]C1=O | 1430.7
- cyano: N#CC1CC(=O)N(C=O)C1 | N#CC1[CH-]C(=O)N(C=O)C1 | 1437.5
- fluoro: O=CN1CC(F)CC1=O | O=CN1CC(F)[CH-]C1=O | 1440.2
- formyl: O=CC1CC(=O)N(C=O)C1 | O=CC1[CH-]C(=O)N(C=O)C1 | 1444.2
- acetoxy: CC(=O)OC1CC(=O)N(C=O)C1 | CC(=O)OC1[CH-]C(=O)N(C=O)C1 | 1445.3
- carbamoyl: NC(=O)C1CC(=O)N(C=O)C1 | NC(=O)C1[CH-]C(=O)N(C=O)C1 | 1446.3
- acetamido: CC(=O)NC1CC(=O)N(C=O)C1 | CC(=O)NC1[CH-]C(=O)N(C=O)C1 | 1446.7
- trifluoromethyl: O=CN1CC(C(F)(F)F)CC1=O | O=CN1CC(C(F)(F)F)[CH-]C1=O | 1446.8
- hydroxy: O=CN1CC(O)CC1=O | O=CN1CC(O)[CH-]C1=O | 1450.9
- mercapto: O=CN1CC(S)CC1=O | O=CN1CC(S)[CH-]C1=O | 1451.4
- acetyl: CC(=O)C1CC(=O)N(C=O)C1 | CC(=O)C1[CH-]C(=O)N(C=O)C1 | 1451.9
- methylthio: CSC1CC(=O)N(C=O)C1 | CSC1[CH-]C(=O)N(C=O)C1 | 1460.3
- methoxy: COC1CC(=O)N(C=O)C1 | COC1[CH-]C(=O)N(C=O)C1 | 1464.2
- hydroxymethyl: O=CN1CC(CO)CC1=O | O=CN1CC(CO)[CH-]C1=O | 1465.6
- methoxycarbonyl: COC(=O)C1CC(=O)N(C=O)C1 | COC(=O)C1[CH-]C(=O)N(C=O)C1 | 1467.5
- aminomethyl: NCC1CC(=O)N(C=O)C1 | NCC1[CH-]C(=O)N(C=O)C1 | 1474.1
- phenyl: O=CN1CC(c2ccccc2)CC1=O | O=CN1CC(c2ccccc2)[CH-]C1=O | 1474.5
- ethynyl: C#CC1CC(=O)N(C=O)C1 | C#CC1[CH-]C(=O)N(C=O)C1 | 1474.6
- dimethylamino: CN(C)C1CC(=O)N(C=O)C1 | CN(C)C1[CH-]C(=O)N(C=O)C1 | 1474.8
- amino: NC1CC(=O)N(C=O)C1 | NC1[CH-]C(=O)N(C=O)C1 | 1477.1
- vinyl: C=CC1CC(=O)N(C=O)C1 | C=CC1[CH-]C(=O)N(C=O)C1 | 1478.1
- benzyl: O=CN1CC(Cc2ccccc2)CC1=O | O=CN1CC(Cc2ccccc2)[CH-]C1=O | 1480.2
- tert-butyl: CC(C)(C)C1CC(=O)N(C=O)C1 | CC(C)(C)C1[CH-]C(=O)N(C=O)C1 | 1481.0
- cyclopropyl: O=CN1CC(C2CC2)CC1=O | O=CN1CC(C2CC2)[CH-]C1=O | 1484.3
- isopropyl: CC(C)C1CC(=O)N(C=O)C1 | CC(C)C1[CH-]C(=O)N(C=O)C1 | 1489.0
- ethyl: CCC1CC(=O)N(C=O)C1 | CCC1[CH-]C(=O)N(C=O)C1 | 1489.9
- methyl: CC1CC(=O)N(C=O)C1 | CC1[CH-]C(=O)N(C=O)C1 | 1492.0
- H: O=CN1CCCC1=O | O=CN1CC[CH-]C1=O | 1496.3